Isomers, computed (isolated molecules, 298.15 K)

**C6H6O2 (±0.008 eV)**

isomer	relative enthalpy (eV)
C#C/C=C\[C@H](O)C=O	0.000
C#C/C=C/[C@H](O)C=O	0.046

**C10H19N (±0.009 eV)**

isomer	relative enthalpy (eV)
CN(C)[C@H]1C[C@H]2CCC[C@@H]1C2	0.000
CN(C)[C@H]1C[C@@H]2CCC[C@H]1C2	0.025

**C7H7F3N2O (±0.02 eV)**

isomer	relative enthalpy (eV)
CC(=O)Nc1ccc(C(F)(F)F)[nH]1	0.000
C[C@H](OC(F)(F)F)c1ccncn1	0.494
N#CN1CC[C@H](C(F)(F)F)CC1=O	0.517
NCc1cnccc1OC(F)(F)F	0.773
FC(F)(F)Oc1nc2c([nH]1)CCC2	0.822
CCOc1cncnc1C(F)(F)F	1.187
COCc1ccnc(C(F)(F)F)n1	1.232
NNc1ccccc1OC(F)(F)F	1.455
C=C(C)c1cc(OC(F)(F)F)[nH]n1	1.548
C=CCc1cc(OC(F)(F)F)[nH]n1	1.773
OCCc1cnnc(C(F)(F)F)c1	1.784
FC(F)(F)Oc1cc(C2CC2)[nH]n1	1.919